## Computed conformers of CC(=O)C/C=C\C=C\Br (gas phase, atoms numbered as in the SMILES, hydrogens last, ±0.1 kcal/mol)

conformer	shape	ΔE (kcal/mol)
1	C1-C2-C4-C5 -83°; C2-C4-C5-C6 108°; C5-C6-C7-C8 -180°	0.00
2	C1-C2-C4-C5 169°; C2-C4-C5-C6 -156°; C5-C6-C7-C8 -180°	0.21
3	C1-C2-C4-C5 171°; C2-C4-C5-C6 -143°; C5-C6-C7-C8 -179°	0.24
4	C1-C2-C4-C5 172°; C2-C4-C5-C6 -174°; C5-C6-C7-C8 -180°	0.26
5	C1-C2-C4-C5 71°; C2-C4-C5-C6 76°; C5-C6-C7-C8 179°	0.32